# Computed conformers (isolated molecules, atoms numbered as in the SMILES, hydrogens last, machine-learned potential, ±0.1 kcal/mol)

## CSC[C@@H](Br)c1ccc([N+](=O)[O-])cc1

conformer: shape | ΔE (kcal/mol)
1: C1-S2-C3-C4 88°; S2-C3-C4-Br5 171°; C3-C4-C6-C7 -66°; C8-C9-N10-O11 -179° | 0.00
2: C1-S2-C3-C4 -73°; S2-C3-C4-Br5 176°; C3-C4-C6-C7 121°; C8-C9-N10-O11 2° | 0.77
3: C1-S2-C3-C4 -169°; S2-C3-C4-Br5 178°; C3-C4-C6-C7 120°; C8-C9-N10-O11 -179° | 1.56
4: C1-S2-C3-C4 -95°; S2-C3-C4-Br5 -68°; C3-C4-C6-C7 89°; C8-C9-N10-O11 -177° | 2.22
5: C1-S2-C3-C4 72°; S2-C3-C4-Br5 65°; C3-C4-C6-C7 -62°; C8-C9-N10-O11 -180° | 2.31

## C=C[C@@H](N)C(=O)OCC1CC1

1: C1-C2-C3-N4 4°; C2-C3-N4-H16 -172°; C2-C3-C5-O6 -109°; C3-C5-O7-C8 -176°; C5-O7-C8-C9 77° | 0.00
2: C1-C2-C3-N4 5°; C2-C3-N4-H16 70°; C2-C3-C5-O6 -116°; C3-C5-O7-C8 -178°; C5-O7-C8-C9 177° | 0.38
3: C1-C2-C3-N4 120°; C2-C3-N4-H16 78°; C2-C3-C5-O6 -88°; C3-C5-O7-C8 -178°; C5-O7-C8-C9 -94° | 0.75
4: C1-C2-C3-N4 -9°; C2-C3-N4-H16 78°; C2-C3-C5-O6 -101°; C3-C5-O7-C8 -174°; C5-O7-C8-C9 78° | 0.81
5: C1-C2-C3-N4 -5°; C2-C3-N4-H16 -85°; C2-C3-C5-O6 -137°; C3-C5-O7-C8 177°; C5-O7-C8-C9 -78° | 1.17

## CN(c1ccc2cnsc2c1)[C@@]12NCO[C@H]1CCCO2

1: C1-N2-C3-C4 105°; C1-N2-C12-N13 -56°; N2 on C12 axial; N13 on C12 equatorial; O15 on C16 equatorial | 0.00
2: C1-N2-C3-C4 -56°; C1-N2-C12-N13 70°; N2 on C12 axial; N13 on C12 equatorial; O15 on C16 equatorial | 0.69
3: C1-N2-C3-C4 -147°; C1-N2-C12-N13 73°; N2 on C12 axial; N13 on C12 equatorial; O15 on C16 equatorial | 0.79
4: C1-N2-C3-C4 31°; C1-N2-C12-N13 72°; N2 on C12 axial; N13 on C12 equatorial; O15 on C16 equatorial | 1.06

## C#Cc1ccc(N(C)COc2cnc(C(C)C)s2)nc1

1: C5-C6-N7-C8 169°; C6-N7-C9-O10 69°; N7-C9-O10-C11 56°; C9-O10-C11-C12 -99°; N13-C14-C15-C16 61° | 0.00
2: C5-C6-N7-C8 163°; C6-N7-C9-O10 74°; N7-C9-O10-C11 -179°; C9-O10-C11-C12 -1°; N13-C14-C15-C16 100° | 0.92
3: C5-C6-N7-C8 -163°; C6-N7-C9-O10 -74°; N7-C9-O10-C11 178°; C9-O10-C11-C12 0°; N13-C14-C15-C16 -57° | 1.04
4: C5-C6-N7-C8 -178°; C6-N7-C9-O10 70°; N7-C9-O10-C11 69°; C9-O10-C11-C12 3°; N13-C14-C15-C16 74° | 1.76
5: C5-C6-N7-C8 -11°; C6-N7-C9-O10 82°; N7-C9-O10-C11 -179°; C9-O10-C11-C12 -178°; N13-C14-C15-C16 75° | 1.79

## CC(C)CC(=O)OCC(F)(F)F

1: C1-C2-C4-C5 -68°; C2-C4-C5-O6 -19°; C4-C5-O7-C8 177°; C5-O7-C8-C9 180°; O7-C8-C9-F10 -61° | 0.00
2: C1-C2-C4-C5 -178°; C2-C4-C5-O6 -119°; C4-C5-O7-C8 -177°; C5-O7-C8-C9 102°; O7-C8-C9-F10 -61° | 0.11
3: C1-C2-C4-C5 -169°; C2-C4-C5-O6 17°; C4-C5-O7-C8 -174°; C5-O7-C8-C9 102°; O7-C8-C9-F10 61° | 0.12
4: C1-C2-C4-C5 -58°; C2-C4-C5-O6 113°; C4-C5-O7-C8 178°; C5-O7-C8-C9 178°; O7-C8-C9-F10 59° | 0.23
5: C1-C2-C4-C5 62°; C2-C4-C5-O6 64°; C4-C5-O7-C8 178°; C5-O7-C8-C9 -172°; O7-C8-C9-F10 -60° | 0.26

## C#COC(=O)c1cnccc1CS[C@@H]1CCCCCNC1

1: C2-O3-C4-O5 -1°; O3-C4-C6-C7 -29°; C10-C11-C12-S13 110°; C11-C12-S13-C14 -62°; C12-S13-C14-C15 -71° | 0.00
2: C2-O3-C4-O5 1°; O3-C4-C6-C7 30°; C10-C11-C12-S13 -73°; C11-C12-S13-C14 -68°; C12-S13-C14-C15 -77° | 0.35
3: C2-O3-C4-O5 -2°; O3-C4-C6-C7 -21°; C10-C11-C12-S13 105°; C11-C12-S13-C14 -64°; C12-S13-C14-C15 -142° | 1.08
4: C2-O3-C4-O5 2°; O3-C4-C6-C7 -28°; C10-C11-C12-S13 61°; C11-C12-S13-C14 83°; C12-S13-C14-C15 52° | 1.72
5: C2-O3-C4-O5 -3°; O3-C4-C6-C7 146°; C10-C11-C12-S13 107°; C11-C12-S13-C14 168°; C12-S13-C14-C15 54° | 2.36